## Conformers (computed, isolated molecules, atoms numbered as in the SMILES, hydrogens last, from a machine-learned potential, ±0.1 kcal/mol)

### CC#C/C=C/C=C/C=C/Br

| conformer | shape | ΔE (kcal/mol) |
| --- | --- | --- |
| 1 | C4-C5-C6-C7 180°; C6-C7-C8-C9 -180° | 0.00 |
| 2 | C4-C5-C6-C7 -179°; C6-C7-C8-C9 31° | 3.12 |
| 3 | C4-C5-C6-C7 29°; C6-C7-C8-C9 34° | 6.26 |

### CC#C/C=C/C=C\C=C/Br

| conformer | shape | ΔE (kcal/mol) |
| --- | --- | --- |
| 1 | C4-C5-C6-C7 -180°; C6-C7-C8-C9 -180° | 0.00 |
| 2 | C4-C5-C6-C7 39°; C6-C7-C8-C9 -172° | 3.28 |

### CC#C/C=C/C=C\C=C\Br

| conformer | shape | ΔE (kcal/mol) |
| --- | --- | --- |
| 1 | C4-C5-C6-C7 -180°; C6-C7-C8-C9 180° | 0.00 |
| 2 | C4-C5-C6-C7 -180°; C6-C7-C8-C9 -180° | 0.01 |
| 3 | C4-C5-C6-C7 -175°; C6-C7-C8-C9 41° | 3.02 |
| 4 | C4-C5-C6-C7 -39°; C6-C7-C8-C9 174° | 3.42 |

### C#CCC[SiH2]COC

| conformer | shape | ΔE (kcal/mol) |
| --- | --- | --- |
| 1 | C2-C3-C4-Si5 58°; C3-C4-Si5-C6 39°; C4-Si5-C6-O7 50°; Si5-C6-O7-C8 179° | 0.00 |
| 2 | C2-C3-C4-Si5 177°; C3-C4-Si5-C6 54°; C4-Si5-C6-O7 51°; Si5-C6-O7-C8 177° | 0.61 |
| 3 | C2-C3-C4-Si5 69°; C3-C4-Si5-C6 -70°; C4-Si5-C6-O7 -55°; Si5-C6-O7-C8 173° | 0.76 |
| 4 | C2-C3-C4-Si5 180°; C3-C4-Si5-C6 180°; C4-Si5-C6-O7 -57°; Si5-C6-O7-C8 -180° | 0.95 |
| 5 | C2-C3-C4-Si5 -69°; C3-C4-Si5-C6 -72°; C4-Si5-C6-O7 56°; Si5-C6-O7-C8 178° | 1.01 |

### C=C/C=C(/C(=O)c1ccccc1)[S@@](C)=O

| conformer | shape | ΔE (kcal/mol) |
| --- | --- | --- |
| 1 | C1-C2-C3-C4 175°; C3-C4-C5-O6 148°; C4-C5-C7-C8 -33°; C3-C4-S13-C14 -92° | 0.00 |
| 2 | C1-C2-C3-C4 -179°; C3-C4-C5-O6 -150°; C4-C5-C7-C8 35°; C3-C4-S13-C14 -127° | 0.50 |
| 3 | C1-C2-C3-C4 -180°; C3-C4-C5-O6 39°; C4-C5-C7-C8 30°; C3-C4-S13-C14 -121° | 2.32 |
| 4 | C1-C2-C3-C4 180°; C3-C4-C5-O6 -85°; C4-C5-C7-C8 8°; C3-C4-S13-C14 140° | 2.56 |

### C=C/C=C(\C(=O)c1ccccc1)[S@@](C)=O

| conformer | shape | ΔE (kcal/mol) |
| --- | --- | --- |
| 1 | C1-C2-C3-C4 -180°; C3-C4-C5-O6 136°; C4-C5-C7-C8 161°; C3-C4-S13-C14 -101° | 0.00 |
| 2 | C1-C2-C3-C4 -179°; C3-C4-C5-O6 -132°; C4-C5-C7-C8 -165°; C3-C4-S13-C14 -123° | 0.10 |
| 3 | C1-C2-C3-C4 -180°; C3-C4-C5-O6 -97°; C4-C5-C7-C8 11°; C3-C4-S13-C14 127° | 1.88 |
| 4 | C1-C2-C3-C4 179°; C3-C4-C5-O6 -97°; C4-C5-C7-C8 -164°; C3-C4-S13-C14 130° | 1.88 |